## Proton affinities (computed, isolated molecules, 298.15 K, ±0.02 eV)

### COC(=O)c1ccccc1C(C)C

ion formed,atom,proton affinity (eV)
COC(=[OH+])c1ccccc1C(C)C,O,8.941

### CS(=O)(=O)Cc1ccc(F)cc1

ion formed,atom,proton affinity (eV)
CS(=O)(=[OH+])Cc1ccc(F)cc1,O,8.482